Bonds broken and formed, computed (gas phase, 298.15 K, bond dissociation enthalpies in kJ/mol, ±2 kJ/mol)

NC(CO)CC1CC1 + OO → NC(O)CC1CC1 + OCO; broken C-C in NC(CO)CC1CC1 342, O-O in OO 210; formed C-O in NC(O)CC1CC1 395, C-O in OCO 413; ΔH 552 - 808 = -256 kJ/mol

CS(=O)C1CCO1 + CCl → C + CS(=O)C1(Cl)CCO1; broken H-C in CS(=O)C1CCO1 398, C-Cl in CCl 350; formed H-C in C 438, C-Cl in CS(=O)C1(Cl)CCO1 348; ΔH 748 - 786 = -38 kJ/mol